# Electron affinities of radicals, computed (isolated molecules, 298.15 K, ±3 kJ/mol)

radical,anion,electron affinity (kJ/mol)
CC(C)(C)C[NH],CC(C)(C)C[NH-],75.9
O=CN1CC[N]CC1,O=CN1CC[N-]CC1,127.5
[CH2]S(=O)(=O)c1cc2cccc(CO)c2[nH]1,[CH2-]S(=O)(=O)c1cc2cccc(CO)c2[nH]1,246.8
CCC1OCCc2cnc(C(=O)OC)c(C([NH])=O)c21,CCC1OCCc2cnc(C(=O)OC)c(C([NH-])=O)c21,333.0
CS(=O)(=O)C1=Cc2cccc(CO)c2[N]1,CS(=O)(=O)c1cc2cccc(CO)c2[n-]1,342.4